## Computed binding of pairs of molecules (gas phase, best geometry found, against the relaxed molecules far apart, machine-learned potential, ±0.4 kJ/mol)

pair: energy gained on contact (kJ/mol); closest contact
C=C(C)[SiH2]OC with c1ccccc1: 15.0; O···H 2.75 Å
CO/C=C/C[SiH3] with CCO: 19.9; H···H 2.38 Å
S/C=C/Cl with CC=O: 22.8; H···O 2.21 Å
CC[C@@H](Br)CCl with Cc1ccccc1: 23.5; H···C 2.70 Å
FC(F)[C@@H]1CO1 with Nc1ccccc1: 24.9; O···H 2.36 Å
C=CCN=C=N with CC(C)=O: 26.8; H···O 2.10 Å
CSCC#N with Cc1ccccc1: 27.0; H···H 2.60 Å
O=C/C=C/S with CC(=O)O: 39.7; O···H 1.79 Å
CS(=O)(=O)CCl with Oc1ccccc1: 40.6; O···H 1.92 Å
NNC(N)=O with O=c1cc[nH]c(=O)[nH]1: 61.2; N···H 1.89 Å
N#CNC(=O)O with NC=O: 63.7; H···O 1.62 Å
CNC(C)=O with O=c1cccc[nH]1: 68.0; O···H 1.74 Å